## Reaction enthalpies from bond strengths, computed (isolated molecules, 298.15 K, bond dissociation enthalpies in kcal/mol, from a machine-learned potential, ±0.5 kcal/mol)

CCC(C)C(=O)OO + Br -> CBr + CCCC(=O)OO
Broken: C-C in CCC(C)C(=O)OO 83.9, Br-H in Br 87.2
Formed: C-Br in CBr 70.2, C-H in CCCC(=O)OO 94.4
ΔH = 171.1 - 164.6 = 6.5 kcal/mol